## Conformers, calculated (isolated molecules, atoms numbered as in the SMILES, hydrogens last, ±0.004 eV)

### F[N@]1C[C@@H]1Oc1ccccc1

conformer: shape, relative energy (eV)
1: C3-C4-O5-C6 -153°; C4-O5-C6-C7 17°, 0.000
2: C3-C4-O5-C6 87°; C4-O5-C6-C7 179°, 0.123
3: C3-C4-O5-C6 30°; C4-O5-C6-C7 -133°, 0.165

### Fc1ccc([C@H]2C[N@]2[C@H]2CO2)cc1

1: C4-C5-C6-C7 -52°; C7-N8-C9-C10 -121°, 0.000
2: C4-C5-C6-C7 -54°; C7-N8-C9-C10 125°, 0.127
3: C4-C5-C6-C7 -53°; C7-N8-C9-C10 -4°, 0.176